Bond dissociation enthalpies, computed (gas phase, 298.15 K, ±1.9 kJ/mol)

**N#CCSCF**

bond  radicals formed                  bond dissociation enthalpy (kJ/mol)
C-C   [C]#N + [CH2]SCF                 468.4
C-S   [CH2]C#N + FC[S]                 270.3
C-S   N#CC[S] + [CH2]F                 322.8
C-F   [CH2]SCC#N + fluorine atom, [F]  442.0
C-H   N#C[CH]SCF + hydrogen atom, [H]  365.8
C-H   N#CCS[CH]F + hydrogen atom, [H]  407.2

**C=CCOCC=CN**

bond  radicals formed                      bond dissociation enthalpy (kJ/mol)
C-C   vinyl radical, [CH]=C + [CH2]OCC=CN  409.5
C-O   allyl radical, [CH2]C=C + NC=CC[O]   292.2
C-O   C=CC[O] + [CH2]C=CN                  292.4
C-C   [CH2]OCC=C + [CH]=CN                 420.1
C-N   [CH]=CCOCC=C + amino radical, [NH2]  435.5
C-H   [CH]=CCOCC=CN + hydrogen atom, [H]   467.1
C-H   C=[C]COCC=CN + hydrogen atom, [H]    457.6
C-H   C=C[CH]OCC=CN + hydrogen atom, [H]   339.9
C-H   C=CCO[CH]C=CN + hydrogen atom, [H]   345.3
C-H   C=CCOC[C]=CN + hydrogen atom, [H]    471.2
C-H   C=CCOCC=[C]N + hydrogen atom, [H]    452.4
N-H   C=CCOCC=C[NH] + hydrogen atom, [H]   375.8

**CCC1CCCC(S)C1**

bond  radicals formed                           bond dissociation enthalpy (kJ/mol)
C-C   methyl radical, [CH3] + [CH2]C1CCCC(S)C1  373.3
C-C   ethyl radical, [CH2]C + SC1C[CH]CCC1      367.0
C-S   CCC1C[CH]CCC1 + sulfanyl radical, [SH]    314.0
C-H   [CH2]CC1CCCC(S)C1 + hydrogen atom, [H]    422.4
C-H   C[CH]C1CCCC(S)C1 + hydrogen atom, [H]     412.6
C-H   CC[C]1CCCC(S)C1 + hydrogen atom, [H]      407.0
C-H   CCC1[CH]CCC(S)C1 + hydrogen atom, [H]     415.0
C-H   CCC1C[CH]CC(S)C1 + hydrogen atom, [H]     413.7
C-H   CCC1CC[CH]C(S)C1 + hydrogen atom, [H]     413.3
C-H   CCC1CCC[C](S)C1 + hydrogen atom, [H]      389.6
S-H   CCC1CCCC([S])C1 + hydrogen atom, [H]      367.1
C-H   CCC1[CH]C(S)CCC1 + hydrogen atom, [H]     414.1

**C=Cc1cocc1O**

bond  radicals formed                        bond dissociation enthalpy (kJ/mol)
C-C   vinyl radical, [CH]=C + Oc1[c]coc1     519.3
C-O   C=Cc1[c]coc1 + hydroxyl radical, [OH]  472.2
C-H   [CH]=Cc1cocc1O + hydrogen atom, [H]    457.3
C-H   C=[C]c1cocc1O + hydrogen atom, [H]     434.3
C-H   C=Cc1[c]occ1O + hydrogen atom, [H]     500.3
C-H   C=Cc1co[c]c1O + hydrogen atom, [H]     504.9
O-H   C=Cc1cocc1[O] + hydrogen atom, [H]     334.1